Isomers, computed (gas phase, 298.15 K)

**C3H9FSi (±1 kJ/mol)**

isomer: enthalpy above the lowest of these (kJ/mol)
- CC[SiH2]CF: 0
- FCCC[SiH3]: 3

**C11H19N5O4 (±4 kJ/mol)**

- CC(=O)[C@]1(CN)Oc2nc[nH]c2OC[C@@H]1N(N)CCO: 0
- CC(C)(C)c1nnnc([C@](N)(/C=N/O)OCCO)c1O: 105

**C16H24O2 (±1.2 kJ/mol)**

- C#C[C@H]1CCCCC[C@@H](CC(=O)[C@H]2CCOC2)C1: 0
- C#C[C@H]1CCCCC[C@@H](CC(=O)[C@@H]2CCOC2)C1: 1
- C#C[C@H]1CCCCC[C@H](CC(=O)[C@@H]2CCOC2)C1: 2
- C#C[C@H]1CCCCC[C@H](CC(=O)[C@H]2CCOC2)C1: 2

**C12H14O (±2 kJ/mol)**

- CC(=O)C/C(C)=C\c1ccccc1: 0
- CC(=O)/C(C)=C/Cc1ccccc1: 2
- C=C(C)/C=C(/C)Oc1ccccc1: 79
- C=C(C)/C(C)=C/Oc1ccccc1: 81
- C=CC/C(C)=C/Oc1ccccc1: 106
- C/C(=C\c1ccc(C)cc1)[C@H]1CO1: 116
- C/C(=C/[C@H]1CO1)c1ccc(C)cc1: 116
- C#CC[C@H](O)Cc1ccc(C)cc1: 119

**C8H14N2O (±0.9 kJ/mol)**

- N[C@]12NCC[C@H]1CC[C@H]2C=O: 0
- N[C@]12NCC[C@H]1CC[C@@H]2C=O: 8
- N[C@]12NCC[C@@H]1CC[C@H]2C=O: 48
- N[C@]12NCC[C@@H]1CC[C@@H]2C=O: 49

**C6H12FNO2 (±0.8 kJ/mol)**

- COC/N=C(\CCF)OC: 0
- COC/N=C(/CCF)OC: 13

**C15H19N (±3 kJ/mol)**

- Cc1ccc(-c2ccc(C(C)(C)C)[nH]2)cc1: 0
- CN(C)[C@@H]1C=C[C@H](Cc2ccccc2)C=C1: 163
- C=C[C@@H](C[C@@H](C=C)C1CC1)c1ccncc1: 248

**C8H17NOSi (±0.9 kJ/mol)**

- C[Si](C)(C)[C@H]1CC[C@H](N)C1=O: 0
- C[Si](C)(C)[C@H]1CC[C@@H](N)C1=O: 0